## Conformers (calculated, isolated molecules, atoms numbered as in the SMILES, hydrogens last, ±0.004 eV)

### Cc1cnc(S[C@H](CO)C(=O)Nc2ccnc3c2CCN3)s1

conformer: shape | relative energy (eV)
- 1: N4-C5-S6-C7 -22°; C5-S6-C7-C8 -144°; S6-C7-C8-O9 -179°; C7-C8-O9-H30 69°; S6-C7-C10-O11 108°; hydrogen bond O9-H···O11 2.12 Å; hydrogen bond N12-H···N4 2.00 Å | 0.000
- 2: N4-C5-S6-C7 -81°; C5-S6-C7-C8 83°; S6-C7-C8-O9 -68°; C7-C8-O9-H30 58°; S6-C7-C10-O11 -73°; hydrogen bond O9-H···N4 2.02 Å; hydrogen bond N12-H···O9 1.90 Å | 0.061
- 3: N4-C5-S6-C7 105°; C5-S6-C7-C8 82°; S6-C7-C8-O9 166°; C7-C8-O9-H30 65°; S6-C7-C10-O11 141°; hydrogen bond O9-H···O11 2.04 Å | 0.127
- 4: N4-C5-S6-C7 4°; C5-S6-C7-C8 -164°; S6-C7-C8-O9 165°; C7-C8-O9-H30 45°; S6-C7-C10-O11 180°; hydrogen bond O9-H···O11 1.96 Å | 0.193
- 5: N4-C5-S6-C7 1°; C5-S6-C7-C8 -80°; S6-C7-C8-O9 -54°; C7-C8-O9-H30 65°; S6-C7-C10-O11 -95°; hydrogen bond N12-H···O9 1.95 Å | 0.210

### Cc1cnc(SCCl)c2cc(NC(=O)c3nnsn3)cnc12

- 1: N4-C5-S6-C7 9°; C5-S6-C7-Cl8 80°; C10-C11-N12-C13 -3°; C11-N12-C13-O14 0°; N12-C13-C15-N16 -1°; hydrogen bond N12-H···N16 2.19 Å | 0.000
- 2: N4-C5-S6-C7 -12°; C5-S6-C7-Cl8 -81°; C10-C11-N12-C13 -176°; C11-N12-C13-O14 -1°; N12-C13-C15-N16 0°; hydrogen bond N12-H···N16 2.17 Å | 0.053
- 3: N4-C5-S6-C7 10°; C5-S6-C7-Cl8 81°; C10-C11-N12-C13 179°; C11-N12-C13-O14 0°; N12-C13-C15-N16 -179° | 0.103
- 4: N4-C5-S6-C7 0°; C5-S6-C7-Cl8 178°; C10-C11-N12-C13 1°; C11-N12-C13-O14 -1°; N12-C13-C15-N16 -179° | 0.112

### Cc1cnc([N+](=O)[O-])c(Cc2ccsc2)n1

- 1: N4-C5-N6-O7 -129°; C5-C9-C10-C11 66°; C9-C10-C11-C12 68° | 0.000
- 2: N4-C5-N6-O7 -50°; C5-C9-C10-C11 -66°; C9-C10-C11-C12 -69° | 0.018
- 3: N4-C5-N6-O7 133°; C5-C9-C10-C11 -68°; C9-C10-C11-C12 101° | 0.031
- 4: N4-C5-N6-O7 -48°; C5-C9-C10-C11 -68°; C9-C10-C11-C12 102° | 0.049

### Cc1cnc([N+](=O)[O-])n1C(=O)c1cnsn1

- 1: N4-C5-N6-O7 152°; C5-N9-C10-O11 144°; N9-C10-C12-C13 167° | 0.000
- 2: N4-C5-N6-O7 20°; C5-N9-C10-O11 -135°; N9-C10-C12-C13 17° | 0.167

### Cc1cnc2c(CN)nncc2c1

- 1: C5-C6-C7-N8 -179°; C6-C7-N8-H20 -55° | 0.000
- 2: C5-C6-C7-N8 -61°; C6-C7-N8-H20 75° | 0.031
- 3: C5-C6-C7-N8 162°; C6-C7-N8-H20 37° | 0.037

### Cc1cnc2c(C[N+](=O)[O-])nc(C(N)=O)cc2n1

- 1: C5-C6-C7-N8 -70°; C6-C7-N8-O9 -16°; N11-C12-C13-N14 0°; C12-C13-N14-H25 -178° | 0.000
- 2: C5-C6-C7-N8 71°; C6-C7-N8-O9 14°; N11-C12-C13-N14 1°; C12-C13-N14-H25 2° | 0.000
- 3: C5-C6-C7-N8 -75°; C6-C7-N8-O9 -6°; N11-C12-C13-N14 1°; C12-C13-N14-H25 -4° | 0.001
- 4: C5-C6-C7-N8 177°; C6-C7-N8-O9 -88°; N11-C12-C13-N14 0°; C12-C13-N14-H25 179° | 0.018